Calculated bonds broken and formed (gas phase, 298.15 K, bond dissociation enthalpies in kJ/mol, ±2 kJ/mol):

C#CC(=O)CC(=C)C + CCl -> C + C#CC(=O)C(Cl)C(=C)C: ΔH -8.7 kJ/mol
  broken: H-C in C#CC(=O)CC(=C)C 342.1, C-Cl in CCl 349.7
  formed: H-C in C 438.0, C-Cl in C#CC(=O)C(Cl)C(=C)C 262.5